# Conformers of OO[C@H]1C[C@@H](c2ccccc2)CO1, computed (gas phase, atoms numbered as in the SMILES, hydrogens last, ±0.1 kcal/mol)

{"conformer": "1", "shape": "H14-O1-O2-C3 67°; O1-O2-C3-C4 179°; C4-C5-C6-C7 -126°", "relative_energy_kcal_per_mol": 0.00}
{"conformer": "2", "shape": "H14-O1-O2-C3 66°; O1-O2-C3-C4 179°; C4-C5-C6-C7 -126°", "relative_energy_kcal_per_mol": 0.03}
{"conformer": "3", "shape": "H14-O1-O2-C3 71°; O1-O2-C3-C4 177°; C4-C5-C6-C7 174°", "relative_energy_kcal_per_mol": 1.45}
{"conformer": "4", "shape": "H14-O1-O2-C3 -93°; O1-O2-C3-C4 -59°; C4-C5-C6-C7 -126°", "relative_energy_kcal_per_mol": 1.58}
{"conformer": "5", "shape": "H14-O1-O2-C3 72°; O1-O2-C3-C4 178°; C4-C5-C6-C7 -91°", "relative_energy_kcal_per_mol": 2.61}